Distorted molecules: calculated positions (Å) and forces (kcal/mol/Å, ±0.2); atoms in the order of the SMILES, hydrogens last

# C[Si](C)(C)[C@H](O)/C=C/CC#N

Energy above the relaxed shape: 26.5 kcal/mol

atom x y z Fx Fy Fz
C1 -0.552 -3.122 -0.751 -15.9 -19.0 -24.1
Si2 0.068 -1.445 -0.645 65.0 62.0 7.2
C3 2.023 -1.371 -0.427 -64.2 -44.2 21.1
C4 -0.345 -0.342 -2.105 -21.9 -7.1 17.7
C5 -0.621 -0.518 0.897 -10.1 -62.2 -36.5
O6 -2.002 -0.559 0.698 -59.5 30.6 62.1
C7 -0.096 0.758 1.073 80.8 123.3 31.2
C8 -0.698 1.954 0.821 9.4 -20.5 16.7
C9 -0.215 3.369 1.055 36.1 -5.9 -20.2
C10 1.222 3.313 1.458 -50.8 15.9 -12.9
N11 2.324 3.328 1.761 35.3 -3.5 9.9
H12 -1.631 -2.982 -0.823 -4.3 -6.0 -2.6
H13 -0.381 -3.699 0.156 7.0 -6.4 -8.3
H14 -0.206 -3.574 -1.728 -6.2 1.5 31.0
H15 2.259 -1.967 0.466 4.5 5.6 -4.8
H16 2.410 -0.411 -0.351 13.8 41.4 5.0
H17 2.430 -1.857 -1.268 16.9 -14.6 -24.1
H18 -1.450 -0.228 -2.104 13.7 -0.5 -8.9
H19 0.096 0.649 -1.994 1.3 -3.5 0.3
H20 0.012 -0.816 -3.006 -1.8 0.6 -11.5
H21 -0.341 -1.148 1.701 8.6 -16.9 28.1
H22 -2.425 -0.140 1.558 23.4 -28.0 -60.9
H23 0.980 0.902 1.519 -43.8 -18.6 -22.2
H24 -1.695 1.924 0.519 -36.5 -1.9 -17.1
H25 -0.769 3.908 1.833 0.1 -5.3 -5.5
H26 -0.263 3.970 0.086 -0.8 -16.7 29.4

# O=[N+]([O-])/C=C/[C@H](O)F

Energy above the relaxed shape: 62.9 kcal/mol

atom x y z Fx Fy Fz
O1 -0.515 1.502 -2.816 1.3 -2.6 5.7
N2 -0.903 1.306 -1.671 -13.8 4.2 6.0
O3 -1.921 1.767 -1.181 2.4 -2.3 2.0
C4 -0.052 0.445 -0.859 88.5 44.5 -219.0
C5 -0.139 0.008 0.248 -257.0 52.3 229.5
C6 0.417 -0.758 1.244 66.5 -54.9 28.3
O7 1.459 -1.290 0.522 38.0 -31.3 16.3
F8 -0.394 -1.771 1.727 -2.2 10.9 -6.8
H9 0.840 0.129 -1.369 3.1 9.3 -24.0
H10 -1.345 0.492 0.782 73.5 -29.1 -33.2
H11 0.765 -0.215 2.126 -5.0 3.6 -2.7
H12 2.066 -1.725 1.124 4.6 -4.7 -2.1

# OC1=C[C@H](OC(F)(F)F)C1

Energy above the relaxed shape: 17.3 kcal/mol

atom x y z Fx Fy Fz
O1 -2.737 0.828 -1.258 -0.6 0.5 -0.6
C2 -1.674 0.385 -0.574 0.8 -0.8 1.3
C3 -1.389 0.062 0.699 -0.9 0.0 -1.5
C4 -0.018 -0.405 0.317 2.1 2.7 3.1
O5 1.020 0.362 0.961 -28.1 -7.9 -7.3
C6 2.258 -0.103 0.780 -127.6 -123.1 -82.6
F7 2.442 -1.312 1.328 -6.9 -24.9 1.5
F8 3.010 0.638 1.270 167.9 164.9 111.3
F9 2.582 -0.225 -0.514 -5.7 -11.6 -24.9
C10 -0.335 0.025 -1.146 -0.5 0.3 0.0
H11 -3.476 0.946 -0.655 -0.2 0.0 0.1
H12 -1.922 0.070 1.636 0.0 0.0 -0.1
H13 0.193 -1.465 0.454 -0.1 0.2 -0.3
H14 -0.324 -0.770 -1.889 -0.1 0.0 -0.1
H15 0.269 0.865 -1.481 0.0 -0.3 0.0